Computed geometry and vibrations (isolated molecules, Å, at the energy minimum)

C[C@@H](c1oc(N)cc1S(C)(=O)=O)[N+](=O)[O-], C7H10N2O5S:

Harmonic vibrations (cm^-1): 28, 45, 60, 87, 115, 129, 162, 191, 219, 238, 243, 245, 280, 308, 318, 357, 376, 408, 506, 520, 544, 550, 589, 630, 665, 680, 708, 752, 776, 782, 816, 876, 978, 986, 988, 1027, 1065, 1082, 1101, 1150, 1171, 1191, 1292, 1322, 1329, 1354, 1356, 1380, 1391, 1425, 1444, 1457, 1469, 1496, 1501, 1612, 1620, 1650, 1682, 3058, 3067, 3125, 3150, 3165, 3166, 3178, 3277, 3566, 3674
Zero-point energy: 485.4 kJ/mol
Entropy at 298.15 K (vibrations below 60 cm^-1 counted as 60): 516.7 J/(mol K)
Rotational constants (GHz): 0.660, 0.501, 0.351

25
C[C@@H](c1oc(N)cc1S(C)(=O)=O)[N+](=O)[O-] C7H10N2O5S
C 0.78 0.66 -0.17
S 0.58 1.71 -1.55
C -2.44 0.05 1.65
H 0.66 1.22 -3.81
N 2.41 -1.19 2.43
H -0.00 -0.16 -2.86
N -2.00 -1.38 -0.36
C 1.70 -0.56 1.43
H 3.40 -1.26 2.23
H -3.51 -0.04 1.47
H -2.23 1.03 2.08
H -1.97 0.69 -0.37
H 1.76 0.17 -2.88
O 0.35 -0.74 1.50
H 3.01 0.64 0.15
C 0.77 0.61 -2.92
C -1.68 -0.06 0.35
C -0.21 0.02 0.50
O -0.77 2.19 -1.56
H 2.02 -2.07 2.71
O 1.68 2.62 -1.56
C 2.03 0.29 0.42
H -2.14 -0.72 2.35
O -1.48 -1.55 -1.45
O -2.74 -2.18 0.20

NC1CCN(C(=O)CO)CC1, C7H14N2O2:

Harmonic vibrations (cm^-1): 20, 90, 148, 151, 177, 250, 271, 327, 335, 362, 388, 463, 478, 490, 505, 572, 593, 652, 794, 819, 824, 875, 927, 969, 996, 1004, 1039, 1047, 1072, 1128, 1138, 1157, 1183, 1199, 1254, 1278, 1285, 1291, 1311, 1319, 1346, 1350, 1378, 1410, 1418, 1431, 1454, 1483, 1495, 1499, 1505, 1514, 1531, 1658, 1714, 2936, 3009, 3018, 3022, 3036, 3039, 3044, 3087, 3092, 3149, 3152, 3494, 3581, 3667
Zero-point energy: 578.4 kJ/mol
Entropy at 298.15 K (vibrations below 60 cm^-1 counted as 60): 424.4 J/(mol K)
Rotational constants (GHz): 2.473, 0.598, 0.533

25
NC1CCN(C(=O)CO)CC1 C7H14N2O2
H -2.35 -1.41 1.96
C -1.22 -0.01 -0.28
H -0.24 1.84 0.24
H 2.01 0.65 -0.06
H 0.22 0.64 -2.51
H 1.61 -1.80 -0.03
O -1.26 -1.62 3.68
H -1.53 0.05 2.53
C 0.93 -1.15 -0.57
H 0.59 -1.67 -1.47
C 0.59 1.12 -1.59
C -1.43 -1.04 2.43
C 1.60 0.17 -0.95
H 2.03 2.29 -2.47
H 2.42 -0.02 -1.64
H 0.59 3.04 -2.31
H -1.64 -0.49 -1.18
H -0.41 -2.08 3.62
H -1.34 1.96 -1.14
O 0.66 -2.06 2.02
N 1.23 2.41 -1.85
N -0.22 -0.90 0.28
C -0.23 -1.37 1.55
C -0.59 1.32 -0.66
H -2.03 0.13 0.42

C[S@@](=O)/C=C/C=C/C=C/C1CCC1, C11H16OS:

Harmonic vibrations (cm^-1): 26, 42, 48, 66, 107, 128, 162, 172, 205, 223, 235, 270, 305, 338, 369, 397, 440, 476, 498, 581, 647, 691, 763, 774, 787, 804, 840, 894, 913, 939, 948, 950, 954, 973, 992, 992, 1028, 1038, 1094, 1116, 1148, 1157, 1174, 1205, 1211, 1234, 1256, 1258, 1263, 1278, 1283, 1303, 1320, 1324, 1328, 1333, 1398, 1453, 1471, 1482, 1492, 1517, 1621, 1671, 1692, 3042, 3054, 3056, 3062, 3070, 3117, 3120, 3121, 3135, 3139, 3144, 3149, 3149, 3156, 3159, 3170
Zero-point energy: 639.6 kJ/mol
Entropy at 298.15 K (vibrations below 60 cm^-1 counted as 60): 510.4 J/(mol K)
Rotational constants (GHz): 3.286, 0.147, 0.146

29
C[S@@](=O)/C=C/C=C/C=C/C1CCC1 C11H16OS
H -3.90 -2.92 1.06
C -1.16 -4.20 0.37
C 0.54 1.66 0.28
S 2.21 5.11 -1.11
C -0.57 -0.53 0.52
H 4.29 3.97 -0.98
H 4.10 5.17 0.34
H -0.48 -0.46 1.60
H -1.20 -1.68 -1.11
H 1.80 4.01 1.04
C -1.13 -1.62 -0.03
H 0.97 2.68 -1.60
C -2.58 -4.72 0.64
H -0.13 0.51 -1.33
H -0.91 -4.25 -0.69
H 0.63 1.74 1.36
C -3.09 -3.28 0.43
C -0.05 0.57 -0.25
H 4.48 5.72 -1.31
O 2.04 4.61 -2.49
C 1.06 2.74 -0.52
C 1.67 3.83 -0.02
C 3.96 4.97 -0.72
C -1.66 -2.78 0.73
H -1.54 -2.61 1.81
H -2.97 -5.50 -0.02
H -3.34 -3.10 -0.62
H -2.70 -5.04 1.67
H -0.33 -4.61 0.94

C[S@@](=O)/C=C/C=C\C=C/C1CCC1, C11H16OS:

Harmonic vibrations (cm^-1): 20, 34, 44, 53, 100, 117, 176, 184, 198, 215, 238, 292, 316, 359, 375, 410, 471, 530, 547, 630, 686, 692, 744, 783, 788, 794, 809, 841, 912, 938, 948, 950, 969, 972, 975, 1003, 1012, 1014, 1038, 1105, 1114, 1129, 1175, 1205, 1210, 1239, 1254, 1257, 1266, 1272, 1282, 1294, 1320, 1329, 1350, 1409, 1454, 1472, 1477, 1482, 1492, 1516, 1602, 1660, 1681, 3043, 3057, 3060, 3069, 3083, 3118, 3121, 3132, 3136, 3150, 3157, 3159, 3169, 3172, 3182, 3190
Zero-point energy: 641.3 kJ/mol
Entropy at 298.15 K (vibrations below 60 cm^-1 counted as 60): 508.2 J/(mol K)
Rotational constants (GHz): 2.552, 0.178, 0.174

29
C[S@@](=O)/C=C/C=C\C=C/C1CCC1 C11H16OS
C -0.02 1.85 -0.35
H -2.56 -3.67 0.09
C -1.73 -1.96 1.17
H -0.18 -2.72 -0.16
C -0.62 -1.79 0.20
C 4.12 3.95 -1.79
H -0.45 2.78 -0.00
H 4.28 3.31 -0.93
H -3.16 -4.45 2.40
H 5.04 4.05 -2.37
C -0.10 -0.64 -0.27
C -0.54 0.69 0.10
H -1.37 0.76 0.79
H -3.80 -2.42 0.35
H 1.20 4.10 -1.38
H 3.75 4.93 -1.49
C -2.95 -3.39 2.23
H 1.56 1.07 -1.67
H -3.63 -2.80 2.83
H 0.72 -0.71 -0.97
C -1.50 -2.90 2.38
O 3.36 1.76 -3.05
C 1.59 3.14 -1.68
C 1.09 1.96 -1.28
H -2.12 -1.01 1.52
C -2.91 -2.89 0.77
H -1.19 -2.45 3.32
H -0.79 -3.69 2.12
S 2.91 3.16 -2.86